## Computed enthalpies of isomers (gas phase, 298.15 K, machine-learned potential, ±0.02 eV)

### C5H10N3O2P

isomer	ΔH relative to the lowest isomer listed (eV)
CP(C)C[C@@](N)(C#N)[N+](=O)[O-]	2.190
CO[C@@H](O)[P@@](C)c1ncn[nH]1	0.000

### C4H8BNO5

isomer	ΔH relative to the lowest isomer listed (eV)
O=C(O)CC/C(=N\O)B(O)O	1.907
O=C(O)CC(=O)NCB(O)O	0.000

### C18H21NO4

isomer	ΔH relative to the lowest isomer listed (eV)
CC[C@@H]1[C@@H](C#C[C@@H](O)c2ccccc2C(=O)O)CNC[C@@H]1C=O	0.252
CC[C@@H]1[C@@H](C#C[C@H](O)c2ccccc2C(=O)O)CNC[C@@H]1C=O	0.211
CC[C@@H]1[C@H](C#C[C@H](O)c2ccccc2C(=O)O)CNC[C@H]1C=O	0.180
CC[C@@H]1[C@H](C#C[C@@H](O)c2ccccc2C(=O)O)CNC[C@@H]1C=O	0.000